**Calculated bond lengths and angles (isolated molecules, atoms numbered as in the SMILES, hydrogens last)**

**C#C/C(C)=C\OC**

| bond | length (Å) |
| --- | --- |
| C1#C2 | 1.208 |
| C2-C3 | 1.425 |
| C3-C4 | 1.502 |
| C3=C5 | 1.342 |
| C5-O6 | 1.351 |
| O6-C7 | 1.418 |
| C1-H8 | 1.061 |
| C4-H9 | 1.090 |
| C4-H10 | 1.089 |
| C4-H11 | 1.090 |
| C5-H12 | 1.085 |
| C7-H13 | 1.084 |
| C7-H14 | 1.091 |
| C7-H15 | 1.091 |

| angle | value (degrees) |
| --- | --- |
| C1-C2-C3 | 177.2 |
| C2-C3-C4 | 118.0 |
| C2-C3-C5 | 121.0 |
| C4-C3-C5 | 121.0 |
| C3-C5-O6 | 122.6 |
| C5-O6-C7 | 114.0 |

**OCCOCOCC1CC1**

| bond | length (Å) |
| --- | --- |
| O1-C2 | 1.415 |
| C2-C3 | 1.507 |
| C3-O4 | 1.422 |
| O4-C5 | 1.402 |
| C5-O6 | 1.392 |
| O6-C7 | 1.424 |
| C7-C8 | 1.492 |
| C8-C9 | 1.502 |
| C9-C10 | 1.503 |
| C10-C8 | 1.500 |
| O1-H11 | 0.961 |
| C2-H12 | 1.088 |
| C2-H13 | 1.094 |
| C3-H14 | 1.091 |
| C3-H15 | 1.096 |
| C5-H16 | 1.092 |
| C5-H17 | 1.092 |
| C7-H18 | 1.094 |
| C7-H19 | 1.096 |
| C8-H20 | 1.081 |
| C9-H21 | 1.079 |
| C9-H22 | 1.080 |
| C10-H23 | 1.078 |
| C10-H24 | 1.080 |

| angle | value (degrees) |
| --- | --- |
| O1-C2-C3 | 111.2 |
| C2-C3-O4 | 106.5 |
| C3-O4-C5 | 113.1 |
| O4-C5-O6 | 113.3 |
| C5-O6-C7 | 112.8 |
| O6-C7-C8 | 108.7 |
| C7-C8-C9 | 118.2 |
| C7-C8-C10 | 118.5 |
| C9-C8-C10 | 60.1 |
| C8-C9-C10 | 59.9 |
| C9-C10-C8 | 60.0 |

**C=CCc1cccc(OP(=O)(O)O)c1**

| bond | length (Å) |
| --- | --- |
| C1=C2 | 1.332 |
| C2-C3 | 1.506 |
| C3-C4 | 1.502 |
| C4:C5 | 1.394 |
| C5:C6 | 1.390 |
| C6:C7 | 1.391 |
| C7:C8 | 1.386 |
| C8-O9 | 1.395 |
| O9-P10 | 1.576 |
| P10=O11 | 1.456 |
| P10-O12 | 1.575 |
| P10-O13 | 1.579 |
| C8:C14 | 1.385 |
| C14:C4 | 1.393 |
| C1-H15 | 1.081 |
| C1-H16 | 1.080 |
| C2-H17 | 1.084 |
| C3-H18 | 1.093 |
| C3-H19 | 1.093 |
| C5-H20 | 1.082 |
| C6-H21 | 1.081 |
| C7-H22 | 1.080 |
| O12-H23 | 0.961 |
| O13-H24 | 0.961 |
| C14-H25 | 1.081 |

| angle | value (degrees) |
| --- | --- |
| C1-C2-C3 | 125.7 |
| C2-C3-C4 | 114.1 |
| C3-C4-C5 | 120.9 |
| C3-C4-C14 | 120.2 |
| C5-C4-C14 | 118.9 |
| C4-C5-C6 | 120.7 |
| C5-C6-C7 | 120.7 |
| C6-C7-C8 | 118.0 |
| C7-C8-O9 | 121.0 |
| C7-C8-C14 | 122.0 |
| O9-C8-C14 | 117.0 |
| C8-O9-P10 | 120.9 |
| O9-P10-O11 | 118.2 |
| O9-P10-O12 | 100.1 |

**OCC/C(CO)=N/O**

| bond | length (Å) |
| --- | --- |
| O1-C2 | 1.429 |
| C2-C3 | 1.518 |
| C3-C4 | 1.501 |
| C4-C5 | 1.510 |
| C5-O6 | 1.408 |
| C4=N7 | 1.278 |
| N7-O8 | 1.411 |
| O1-H9 | 0.958 |
| C2-H10 | 1.092 |
| C2-H11 | 1.092 |
| C3-H12 | 1.089 |
| C3-H13 | 1.090 |
| C5-H14 | 1.094 |
| C5-H15 | 1.088 |
| O6-H16 | 0.964 |
| O8-H17 | 0.959 |

| angle | value (degrees) |
| --- | --- |
| O1-C2-C3 | 108.6 |
| C2-C3-C4 | 112.7 |
| C3-C4-C5 | 121.3 |
| C3-C4-N7 | 115.9 |
| C5-C4-N7 | 122.8 |
| C4-C5-O6 | 113.6 |
| C4-N7-O8 | 110.5 |

**OCC/C(CO)=N\O**

| bond | length (Å) |
| --- | --- |
| O1-C2 | 1.410 |
| C2-C3 | 1.532 |
| C3-C4 | 1.498 |
| C4-C5 | 1.503 |
| C5-O6 | 1.431 |
| C4=N7 | 1.281 |
| N7-O8 | 1.401 |
| O1-H9 | 0.966 |
| C2-H10 | 1.088 |
| C2-H11 | 1.094 |
| C3-H12 | 1.091 |
| C3-H13 | 1.088 |
| C5-H14 | 1.089 |
| C5-H15 | 1.087 |
| O6-H16 | 0.961 |
| O8-H17 | 0.960 |

| angle | value (degrees) |
| --- | --- |
| O1-C2-C3 | 113.3 |
| C2-C3-C4 | 113.2 |
| C3-C4-C5 | 121.0 |
| C3-C4-N7 | 125.5 |
| C5-C4-N7 | 113.3 |
| C4-C5-O6 | 110.8 |
| C4-N7-O8 | 112.3 |

**Cl[C@H]1CCC[C@@H](C2CC2)O1**

| bond | length (Å) |
| --- | --- |
| Cl1-C2 | 1.777 |
| C2-C3 | 1.513 |
| C3-C4 | 1.526 |
| C4-C5 | 1.524 |
| C5-C6 | 1.521 |
| C6-C7 | 1.494 |
| C7-C8 | 1.497 |
| C8-C9 | 1.504 |
| C6-O10 | 1.433 |
| O10-C2 | 1.399 |
| C9-C7 | 1.502 |
| C2-H11 | 1.095 |
| C3-H12 | 1.089 |
| C3-H13 | 1.091 |
| C4-H14 | 1.090 |
| C4-H15 | 1.094 |
| C5-H16 | 1.093 |
| C5-H17 | 1.091 |
| C6-H18 | 1.101 |
| C7-H19 | 1.082 |
| C8-H20 | 1.078 |
| C8-H21 | 1.080 |
| C9-H22 | 1.079 |
| C9-H23 | 1.081 |

| angle | value (degrees) |
| --- | --- |
| Cl1-C2-C3 | 110.9 |
| Cl1-C2-O10 | 106.7 |
| C3-C2-O10 | 112.0 |
| C2-C3-C4 | 108.6 |
| C3-C4-C5 | 109.9 |
| C4-C5-C6 | 110.6 |
| C5-C6-C7 | 113.0 |
| C5-C6-O10 | 110.3 |
| C7-C6-O10 | 107.1 |
| C6-C7-C8 | 119.3 |
| C6-C7-C9 | 118.3 |
| C8-C7-C9 | 60.2 |
| C7-C8-C9 | 60.1 |
| C8-C9-C7 | 59.8 |